# Conformers of C[C@H]1CO[C@H]2CS[C@@H](C(F)(F)F)O[C@@]12N, calculated (gas phase, atoms numbered as in the SMILES, hydrogens last, ±0.1 kcal/mol)

| conformer | shape | energy above the lowest (kcal/mol) |
| --- | --- | --- |
| 1 | S7-C8-C9-F10 61°; O13-C14-N15-H26 -68° | 0.00 |
| 2 | S7-C8-C9-F10 -60°; O13-C14-N15-H26 52° | 0.16 |
| 3 | S7-C8-C9-F10 -179°; O13-C14-N15-H26 62°; O4 on C5 axial; C9 on C8 equatorial; N15 on C14 axial; C2 on C14 equatorial | 1.36 |
| 4 | S7-C8-C9-F10 -59°; O13-C14-N15-H26 83° | 1.59 |